Bond lengths and angles (calculated, gas phase, atoms numbered as in the SMILES, hydrogens last):

**CC[C@@H]1CN[C@H](C=O)[C@@H](SC)C1**

bond: length (Å)
C1-C2: 1.523
C2-C3: 1.529
C3-C4: 1.531
C4-N5: 1.455
N5-C6: 1.449
C6-C7: 1.515
C7=O8: 1.208
C6-C9: 1.544
C9-S10: 1.817
S10-C11: 1.801
C9-C12: 1.525
C12-C3: 1.531

angle: value (degrees)
C1-C2-C3: 113.6
C2-C3-C4: 113.2
C2-C3-C12: 112.1
C4-C3-C12: 107.8
C3-C4-N5: 114.4
C4-N5-C6: 113.9
N5-C6-C7: 108.8
N5-C6-C9: 113.4
C7-C6-C9: 108.4
C6-C7-O8: 121.8
C6-C9-S10: 109.0
C6-C9-C12: 110.3
S10-C9-C12: 112.4
C9-S10-C11: 99.5

**CC[C@@H]1CN[C@H](C=O)[C@H](SC)C1**

bond: length (Å)
C1-C2: 1.523
C2-C3: 1.525
C3-C4: 1.522
C4-N5: 1.466
N5-C6: 1.452
C6-C7: 1.525
C7=O8: 1.209
C6-C9: 1.533
C9-S10: 1.811
S10-C11: 1.802
C9-C12: 1.523
C12-C3: 1.528

angle: value (degrees)
C1-C2-C3: 114.0
C2-C3-C4: 112.1
C2-C3-C12: 110.6
C4-C3-C12: 109.4
C3-C4-N5: 110.6
C4-N5-C6: 112.7
N5-C6-C7: 113.6
N5-C6-C9: 108.5
C7-C6-C9: 113.5
C6-C7-O8: 122.4
C6-C9-S10: 114.4
C6-C9-C12: 110.0
S10-C9-C12: 109.8
C9-S10-C11: 99.8

**CC[C@@H]1CN[C@H](NN)C[C@@H]1C#N**

bond: length (Å)
C1-C2: 1.523
C2-C3: 1.528
C3-C4: 1.526
C4-N5: 1.460
N5-C6: 1.461
C6-N7: 1.445
N7-N8: 1.432
C6-C9: 1.519
C9-C10: 1.534
C10-C11: 1.465
C11#N12: 1.157
C10-C3: 1.542

angle: value (degrees)
C1-C2-C3: 112.8
C2-C3-C4: 113.2
C2-C3-C10: 112.9
C4-C3-C10: 106.7
C3-C4-N5: 110.2
C4-N5-C6: 111.5
N5-C6-N7: 111.9
N5-C6-C9: 109.4
N7-C6-C9: 108.6
C6-N7-N8: 110.0
C6-C9-C10: 110.5
C9-C10-C11: 110.7
C9-C10-C3: 111.8
C11-C10-C3: 111.7

**CC[C@@H]1CN[C@@]2(NC)C[C@H](CN)CC[C@H]2[C@H]1F**

bond: length (Å)
C1-C2: 1.523
C2-C3: 1.526
C3-C4: 1.527
C4-N5: 1.455
N5-C6: 1.464
C6-N7: 1.472
N7-C8: 1.455
C6-C9: 1.529
C9-C10: 1.523
C10-C11: 1.528
C11-N12: 1.458
C10-C13: 1.522
C13-C14: 1.522
C14-C15: 1.528
C15-C16: 1.525
C16-F17: 1.398
C16-C3: 1.519
C15-C6: 1.542

angle: value (degrees)
C1-C2-C3: 113.7
C2-C3-C4: 112.2
C2-C3-C16: 110.8
C4-C3-C16: 108.6
C3-C4-N5: 110.4
C4-N5-C6: 113.9
N5-C6-N7: 115.7
N5-C6-C9: 108.3
N5-C6-C15: 107.0
N7-C6-C9: 107.6
N7-C6-C15: 107.5
C9-C6-C15: 110.7
C6-N7-C8: 115.8
C6-C9-C10: 114.6

**CC[C@@H]1CN[C@@]2(P(C)C)[C@@H](CC)C[C@@H](O[C@@H](C)S)SC[C@@H]12**

bond: length (Å)
C1-C2: 1.525
C2-C3: 1.526
C3-C4: 1.520
C4-N5: 1.462
N5-C6: 1.477
C6-P7: 1.897
P7-C8: 1.838
P7-C9: 1.840
C6-C10: 1.551
C10-C11: 1.539
C11-C12: 1.523
C10-C13: 1.539
C13-C14: 1.517
C14-O15: 1.417
O15-C16: 1.410
C16-C17: 1.517
C16-S18: 1.832
C14-S19: 1.820
S19-C20: 1.805
C20-C21: 1.531
C21-C3: 1.532
C21-C6: 1.555

angle: value (degrees)
C1-C2-C3: 116.1
C2-C3-C4: 116.0
C2-C3-C21: 115.4
C4-C3-C21: 101.7
C3-C4-N5: 102.3
C4-N5-C6: 109.9
N5-C6-P7: 109.2
N5-C6-C10: 108.9
N5-C6-C21: 103.5
P7-C6-C10: 107.5
P7-C6-C21: 112.0
C10-C6-C21: 115.6
C6-P7-C8: 102.9
C6-P7-C9: 102.7

**CC[C@@H]1CN[C@@]2(P(C)C)[C@@H](CC)C[C@H](O[C@H](C)S)SC[C@@H]12**

bond: length (Å)
C1-C2: 1.525
C2-C3: 1.526
C3-C4: 1.518
C4-N5: 1.461
N5-C6: 1.481
C6-P7: 1.889
P7-C8: 1.838
P7-C9: 1.839
C6-C10: 1.551
C10-C11: 1.539
C11-C12: 1.524
C10-C13: 1.541
C13-C14: 1.519
C14-O15: 1.418
O15-C16: 1.413
C16-C17: 1.512
C16-S18: 1.823
C14-S19: 1.812
S19-C20: 1.809
C20-C21: 1.532
C21-C3: 1.533
C21-C6: 1.562

angle: value (degrees)
C1-C2-C3: 116.1
C2-C3-C4: 116.3
C2-C3-C21: 115.7
C4-C3-C21: 102.3
C3-C4-N5: 102.0
C4-N5-C6: 109.5
N5-C6-P7: 108.2
N5-C6-C10: 111.4
N5-C6-C21: 103.3
P7-C6-C10: 107.4
P7-C6-C21: 113.4
C10-C6-C21: 113.1
C6-P7-C8: 104.2
C6-P7-C9: 101.8